Effects of one substituent (calculated, gas phase, 298.15 K, ±0.6 kcal/mol)

**Bond dissociation enthalpy**

substituent: molecule | product | bond dissociation enthalpy (kcal/mol)
- tert-butyl: CC(=O)NCC(C#N)C(C)(C)C | CC(=O)N[CH]C(C#N)C(C)(C)C + [H] | 93.5
- H: CC(=O)NCCC#N | CC(=O)N[CH]CC#N + [H] | 95.2
- carboxy: CC(=O)NCC(C#N)C(=O)O | CC(=O)N[CH]C(C#N)C(=O)O + [H] | 95.8
- phenoxy: CC(=O)NCC(C#N)Oc1ccccc1 | CC(=O)N[CH]C(C#N)Oc1ccccc1 + [H] | 95.9
- methoxycarbonyl: COC(=O)C(C#N)CNC(C)=O | COC(=O)C(C#N)[CH]NC(C)=O + [H] | 96.2
- 4-methylphenyl: CC(=O)NCC(C#N)c1ccc(C)cc1 | CC(=O)N[CH]C(C#N)c1ccc(C)cc1 + [H] | 96.2

substituent: molecule | product | bond dissociation enthalpy (kcal/mol)
- H: CSc1ccccn1 (2-methylthiopyridine) | CSc1[c]cccn1 + [H] | 113.5
- methoxycarbonyl: COC(=O)c1cccc(SC)n1 | COC(=O)c1cc[c]c(SC)n1 + [H] | 113.8
- isopropyl: CSc1cccc(C(C)C)n1 | CSc1[c]ccc(C(C)C)n1 + [H] | 113.8
- acetyl: CSc1cccc(C(C)=O)n1 | CSc1[c]ccc(C(C)=O)n1 + [H] | 113.8
- ethyl: CCc1cccc(SC)n1 | CCc1cc[c]c(SC)n1 + [H] | 113.9
- tert-butyl: CSc1cccc(C(C)(C)C)n1 | CSc1[c]ccc(C(C)(C)C)n1 + [H] | 113.9
- benzyl: CSc1cccc(Cc2ccccc2)n1 | CSc1[c]ccc(Cc2ccccc2)n1 + [H] | 113.9
- methyl: CSc1cccc(C)n1 | CSc1[c]ccc(C)n1 + [H] | 113.9
- formyl: CSc1cccc(C=O)n1 | CSc1[c]ccc(C=O)n1 + [H] | 113.9
- ethynyl: C#Cc1cccc(SC)n1 | C#Cc1cc[c]c(SC)n1 + [H] | 113.9
- aminomethyl: CSc1cccc(CN)n1 | CSc1[c]ccc(CN)n1 + [H] | 113.9
- vinyl: C=Cc1cccc(SC)n1 | C=Cc1cc[c]c(SC)n1 + [H] | 114.0
- phenyl: CSc1cccc(-c2ccccc2)n1 | CSc1[c]ccc(-c2ccccc2)n1 + [H] | 114.0
- cyclopropyl: CSc1cccc(C2CC2)n1 | CSc1[c]ccc(C2CC2)n1 + [H] | 114.1
- carbamoyl: CSc1cccc(C(N)=O)n1 | CSc1[c]ccc(C(N)=O)n1 + [H] | 114.1
- cyano: CSc1cccc(C#N)n1 | CSc1[c]ccc(C#N)n1 + [H] | 114.1
- methylsulfonyl: CSc1cccc(S(C)(=O)=O)n1 | CSc1[c]ccc(S(C)(=O)=O)n1 + [H] | 114.1
- trifluoromethyl: CSc1cccc(C(F)(F)F)n1 | CSc1[c]ccc(C(F)(F)F)n1 + [H] | 114.1
- hydroxymethyl: CSc1cccc(CO)n1 | CSc1[c]ccc(CO)n1 + [H] | 114.4
- carboxy: CSc1cccc(C(=O)O)n1 | CSc1[c]ccc(C(=O)O)n1 + [H] | 114.4
- bromo: CSc1cccc(Br)n1 | CSc1[c]ccc(Br)n1 + [H] | 114.4
- methylthio: CSc1cccc(SC)n1 | CSc1[c]ccc(SC)n1 + [H] | 114.5
- mercapto: CSc1cccc(S)n1 | CSc1[c]ccc(S)n1 + [H] | 114.5
- nitro: CSc1cccc([N+](=O)[O-])n1 | CSc1[c]ccc([N+](=O)[O-])n1 + [H] | 114.6
- chloro: CSc1cccc(Cl)n1 | CSc1[c]ccc(Cl)n1 + [H] | 114.6
- acetoxy: CSc1cccc(OC(C)=O)n1 | CSc1[c]ccc(OC(C)=O)n1 + [H] | 114.7
- acetamido: CSc1cccc(NC(C)=O)n1 | CSc1[c]ccc(NC(C)=O)n1 + [H] | 114.7
- dimethylamino: CSc1cccc(N(C)C)n1 | CSc1[c]ccc(N(C)C)n1 + [H] | 115.0
- amino: CSc1cccc(N)n1 | CSc1[c]ccc(N)n1 + [H] | 115.0
- methoxy: COc1cccc(SC)n1 | COc1cc[c]c(SC)n1 + [H] | 115.1
- fluoro: CSc1cccc(F)n1 | CSc1[c]ccc(F)n1 + [H] | 115.1
- hydroxy: CSc1cccc(O)n1 | CSc1[c]ccc(O)n1 + [H] | 115.2

**Imine formation with methylamine with CN**

substituent: molecule | product | reaction enthalpy (kcal/mol)
- carbamoyl: NC(=O)CC(=O)C(N)=O | CN=C(CC(N)=O)C(N)=O + O | -6.9
- H: NC(=O)CC=O | CN=CCC(N)=O + O | -6.1
- chloromethyl: NC(=O)CC(=O)CCl | CN=C(CCl)CC(N)=O + O | -3.3
- carboxymethyl: NC(=O)CC(=O)CC(=O)O | CN=C(CC(N)=O)CC(=O)O + O | -3.0
- fluoromethyl: NC(=O)CC(=O)CF | CN=C(CF)CC(N)=O + O | -2.3
- 2-hydroxyethyl: NC(=O)CC(=O)CCO | CN=C(CCO)CC(N)=O + O | -1.0